Calculated conformers of O=C1OC[C@@H](CCO)[C@H]1Cc1ccccc1 (gas phase, atoms numbered as in the SMILES, hydrogens last, from a machine-learned potential, ±0.1 kcal/mol)

conformer: shape | relative energy (kcal/mol)
- 1: C4-C5-C6-C7 55°; C5-C6-C7-O8 -72°; C6-C7-O8-H24 87°; C5-C9-C10-C11 -65°; C9-C10-C11-C12 117° | 0.00
- 2: C4-C5-C6-C7 -86°; C5-C6-C7-O8 59°; C6-C7-O8-H24 180°; C5-C9-C10-C11 -59°; C9-C10-C11-C12 123° | 0.52
- 3: C4-C5-C6-C7 -169°; C5-C6-C7-O8 -171°; C6-C7-O8-H24 77°; C5-C9-C10-C11 -81°; C9-C10-C11-C12 122° | 0.69
- 4: C4-C5-C6-C7 -68°; C5-C6-C7-O8 65°; C6-C7-O8-H24 178°; C5-C9-C10-C11 -81°; C9-C10-C11-C12 -57° | 1.31
- 5: C4-C5-C6-C7 -72°; C5-C6-C7-O8 -179°; C6-C7-O8-H24 64°; C5-C9-C10-C11 -61°; C9-C10-C11-C12 126° | 1.44